## Calculated reaction thermochemistry (gas phase, 298.15 K, ±3 kJ/mol)

reaction: ΔH (kJ/mol), Gibbs energy of reaction (kJ/mol)
CCCCN=[N+]=[N-] + CSC (dimethyl sulfide) = CSCCCCN=[N+]=[N-] + C (methane): -15.2, -5.4
CS(=O)CCCCN=[N+]=[N-] + O (water) = CSCCCCN=[N+]=[N-] + OO (hydrogen peroxide): 218.7, 211.8
C#CC1CC=CCC1c1nncs1 = C#CC=Cc1nncs1 + C=CC=C (1,3-butadiene): 148.5, 88.0
C#CCC(Br)c1nncs1 = C#CC=Cc1nncs1 + Br (hydrogen bromide): 39.3, -4.2
CCCN=CCCl = C=CCN=CCCl + [H][H] (hydrogen): 131.9, 95.0
C=CCN=CC + CCl (chloromethane) = C=CCN=CCCl + C (methane): -8.9, -3.4
CN(C)C1CC(Cl)CC1=O + Cl (hydrogen chloride) = CN(C)C1CCCC1=O + ClCl (chlorine): 128.6, 125.6
CN(C)C1C(=O)CCC1Cl + Cl (hydrogen chloride) = CN(C)C1CCCC1=O + ClCl (chlorine): 125.9, 123.4
CNCCOC + O=CO (formic acid) = COCCN(C)C=O + O (water): -37.7, -32.2
CCN(C)C=O + COC (dimethyl ether) = COCCN(C)C=O + C (methane): -26.3, -18.3
CC1CCCCNC1 + CN (methylamine) = NCC1CCCCNC1 + C (methane): -17.9, -9.2
NCC1CNCCC(Cl)C1 + Cl (hydrogen chloride) = NCC1CCCCNC1 + ClCl (chlorine): 138.0, 135.9